# Molecules in contact (computed, isolated molecules, best geometry found, against the relaxed molecules far apart, ±0.4 kJ/mol)

| pair | interaction energy (kJ/mol) |
| --- | --- |
| C/N=C/Cl with hydrogen bromide, Br | -27 |